Bond strengths (computed, gas phase, 298.15 K, ±2 kJ/mol)

Oc1cc2cccc(Cl)c2[nH]1

bond	radicals formed	bond dissociation enthalpy (kJ/mol)
O-H	[O]c1cc2cccc(Cl)c2[nH]1 + hydrogen atom ([H])	295.4
N-H	OC1=Cc2cccc(Cl)c2[N]1 + hydrogen atom ([H])	357.4
C-Cl	Oc1cc2ccc[c]c2[nH]1 + chlorine atom ([Cl])	413.5
C-H	Oc1cc2c[c]cc(Cl)c2[nH]1 + hydrogen atom ([H])	473.1
C-H	Oc1cc2[c]ccc(Cl)c2[nH]1 + hydrogen atom ([H])	475.7
C-H	Oc1cc2cc[c]c(Cl)c2[nH]1 + hydrogen atom ([H])	480.7
C-O	hydroxyl radical ([OH]) + Clc1cccc2c[c][nH]c12	491.4
C-H	Oc1[c]c2cccc(Cl)c2[nH]1 + hydrogen atom ([H])	505.6

CCc1cnnnc1

bond	radicals formed	bond dissociation enthalpy (kJ/mol)
C-C	methyl radical ([CH3]) + [CH2]c1cnnnc1	328.0
C-H	C[CH]c1cnnnc1 + hydrogen atom ([H])	365.9
C-H	[CH2]Cc1cnnnc1 + hydrogen atom ([H])	427.4
C-C	ethyl radical ([CH2]C) + [c]1cnnnc1	428.1
C-H	CCc1[c]nnnc1 + hydrogen atom ([H])	445.4

Fc1cc(F)[nH]n1

bond	radicals formed	bond dissociation enthalpy (kJ/mol)
N-H	FC1=CC(F)=N[N]1 + hydrogen atom ([H])	419.9
C-H	Fc1[c]c(F)[nH]n1 + hydrogen atom ([H])	517.3
C-F	Fc1c[c][nH]n1 + fluorine atom ([F])	536.3
C-F	fluorine atom ([F]) + Fc1c[c]n[nH]1	540.5

CC(C)(C)C1CCNCC1

bond	radicals formed	bond dissociation enthalpy (kJ/mol)
C-C	tert-butyl radical (C[C](C)C) + [CH]1CCNCC1	346.7
C-C	methyl radical ([CH3]) + C[C](C)C1CCNCC1	356.1
C-H	CC(C)(C)C1C[CH]NCC1 + hydrogen atom ([H])	381.7
N-H	CC(C)(C)C1CC[N]CC1 + hydrogen atom ([H])	395.3
C-H	CC(C)(C)[C]1CCNCC1 + hydrogen atom ([H])	404.9
C-H	CC(C)(C)C1[CH]CNCC1 + hydrogen atom ([H])	414.5
C-H	[CH2]C(C)(C)C1CCNCC1 + hydrogen atom ([H])	423.6

CCc1ccnc(C(=O)OC)n1

bond	radicals formed	bond dissociation enthalpy (kJ/mol)
C-C	methyl radical ([CH3]) + [CH2]c1ccnc(C(=O)OC)n1	336.5
C-O	CCc1ccnc(C([O])=O)n1 + methyl radical ([CH3])	359.3
C-H	C[CH]c1ccnc(C(=O)OC)n1 + hydrogen atom ([H])	367.8
C-C	CCc1ccn[c]n1 + CO[C]=O	407.6
C-O	CCc1ccnc([C]=O)n1 + methoxy radical (C[O])	412.1
C-H	[CH2]OC(=O)c1nccc(CC)n1 + hydrogen atom ([H])	414.5
C-C	ethyl radical ([CH2]C) + COC(=O)c1n[c]ccn1	417.1
C-H	[CH2]Cc1ccnc(C(=O)OC)n1 + hydrogen atom ([H])	427.0
C-H	CCc1c[c]nc(C(=O)OC)n1 + hydrogen atom ([H])	446.7
C-H	CCc1[c]cnc(C(=O)OC)n1 + hydrogen atom ([H])	478.0

N=C(CCl)c1ccccc1

bond	radicals formed	bond dissociation enthalpy (kJ/mol)
C-Cl	[CH2]C(=N)c1ccccc1 + chlorine atom ([Cl])	313.0
C-C	N=[C]c1ccccc1 + [CH2]Cl	358.9
C-H	N=C([CH]Cl)c1ccccc1 + hydrogen atom ([H])	372.1
N-H	[N]=C(CCl)c1ccccc1 + hydrogen atom ([H])	390.9
C-C	N=[C]CCl + phenyl radical ([c]1ccccc1)	440.4
C-H	N=C(CCl)c1[c]cccc1 + hydrogen atom ([H])	464.4
C-H	N=C(CCl)c1c[c]ccc1 + hydrogen atom ([H])	472.5
C-H	N=C(CCl)c1cc[c]cc1 + hydrogen atom ([H])	472.5

COC1CC(=O)N(c2ccccc2)C1

bond	radicals formed	bond dissociation enthalpy (kJ/mol)
C-O	methyl radical ([CH3]) + [O]C1CC(=O)N(c2ccccc2)C1	354.0
C-O	methoxy radical (C[O]) + O=C1C[CH]CN1c1ccccc1	355.1
C-H	COC1[CH]N(c2ccccc2)C(=O)C1 + hydrogen atom ([H])	390.5
C-H	CO[C]1CC(=O)N(c2ccccc2)C1 + hydrogen atom ([H])	398.0
C-H	[CH2]OC1CC(=O)N(c2ccccc2)C1 + hydrogen atom ([H])	401.6
C-H	COC1[CH]C(=O)N(c2ccccc2)C1 + hydrogen atom ([H])	402.3
C-N	COC1C[N]C(=O)C1 + phenyl radical ([c]1ccccc1)	454.6
C-H	COC1CC(=O)N(c2[c]cccc2)C1 + hydrogen atom ([H])	468.7
C-H	COC1CC(=O)N(c2c[c]ccc2)C1 + hydrogen atom ([H])	471.2
C-H	COC1CC(=O)N(c2cc[c]cc2)C1 + hydrogen atom ([H])	474.3

O=C1C=CCCC1

bond	radicals formed	bond dissociation enthalpy (kJ/mol)
C-H	O=C1C=C[CH]CC1 + hydrogen atom ([H])	346.5
C-H	O=C1[CH]CCC=C1 + hydrogen atom ([H])	387.9
C-H	O=C1C=CC[CH]C1 + hydrogen atom ([H])	412.5
C-H	O=C1C=[C]CCC1 + hydrogen atom ([H])	452.7
C-H	O=C1[C]=CCCC1 + hydrogen atom ([H])	472.0